Reaction enthalpies from bond strengths, calculated (isolated molecules, 298.15 K, bond dissociation enthalpies in kcal/mol, from a machine-learned potential, ±0.5 kcal/mol)

O=NOCC(O)CCO + chloromethane, CCl → CC(O)CCO + O=NOCCl; broken C-C in O=NOCC(O)CCO 84.0, C-Cl in chloromethane, CCl 83.6; formed C-C in CC(O)CCO 85.8, C-Cl in O=NOCCl 81.3; ΔH 167.6 - 167.1 = 0.5 kcal/mol

OCCc1ccncc1 + hydrogen sulfide, S → Sc1ccncc1 + ethanol, CCO; broken C-C in OCCc1ccncc1 103.6, S-H in hydrogen sulfide, S 90.9; formed C-S in Sc1ccncc1 87.6, C-H in ethanol, CCO 101.9; ΔH 194.5 - 189.5 = 5.0 kcal/mol